Electron affinities of radicals, computed (isolated molecules, 298.15 K, from a machine-learned potential, ±0.5 kcal/mol)

{"radical": "COC(=O)c1cocc1[S]", "anion": "COC(=O)c1cocc1[S-]", "electron_affinity_kcal_per_mol": 54.8}
{"radical": "[CH2]S(=O)(=O)c1cocc1C(=O)OC", "anion": "[CH2-]S(=O)(=O)c1cocc1C(=O)OC", "electron_affinity_kcal_per_mol": 56.7}
{"radical": "COc1cocc1C([O])=O", "anion": "COc1cocc1C(=O)[O-]", "electron_affinity_kcal_per_mol": 84.5}